Calculated positions (Å), a molecule relaxed and distorted. Atoms in the order of the SMILES, hydrogens last

**O=[N+]([O-])[C@H]1C[C@H]1c1ccco1**

Relaxed:
18
positions
O -0.808 -1.962 -0.709
N 0.296 -2.190 -0.240
O 0.572 -3.125 0.497
C 1.391 -1.270 -0.550
C 1.213 -0.296 -1.665
C 1.191 0.207 -0.256
C -0.051 0.716 0.332
C -1.172 1.280 -0.182
C -2.014 1.587 0.933
C -1.336 1.188 2.035
O -0.134 0.652 1.691
H 2.341 -1.721 -0.324
H 0.260 -0.349 -2.169
H 2.076 -0.087 -2.277
H 2.094 0.676 0.110
H -1.376 1.447 -1.225
H -2.988 2.041 0.914
H -1.556 1.207 3.086

4.484 eV higher:
18
positions
O -0.648 -1.821 -0.746
N 0.326 -2.189 -0.171
O 0.639 -3.135 0.429
C 1.275 -1.244 -0.524
C 1.131 -0.262 -1.695
C 1.119 0.275 -0.303
C -0.249 0.573 0.280
C -1.118 1.352 -0.134
C -2.000 1.728 0.892
C -1.527 1.245 1.896
O -0.084 0.707 1.655
H 2.188 -1.821 -0.404
H 0.225 -0.561 -2.227
H 1.998 -0.040 -2.208
H 2.115 0.652 0.099
H -1.369 1.442 -1.201
H -2.884 2.100 0.882
H -1.691 1.272 3.011